## Proton affinities of COCNS(=O)(=O)c1cccc(C(N)=O)c1, calculated (gas phase, 298.15 K, ±0.6 kcal/mol)

ion formed,atom,proton affinity (kcal/mol)
COCNS(=O)(=O)c1cccc(C(N)=[OH+])c1,O,215.6
COCNS(=O)(=[OH+])c1cccc(C(N)=O)c1,O,202.1